**Computed enthalpies of isomers of C9H12O6 (isolated molecules, 298.15 K, ±0.7 kcal/mol)**

isomer: relative enthalpy (kcal/mol)
C=C[C@@H](CC(=O)O)OC(=O)COC(C)=O: 0.0
C=C[C@@H](OC(=O)COC(C)=O)C(=O)OC: 13.1